Calculated acidities (isolated molecules, 298.15 K, ±0.6 kcal/mol)

NC(=O)c1cccc(N)c1Cc1ccccc1

ion formed: atom; deprotonation enthalpy (kcal/mol)
- [NH-]C(=O)c1cccc(N)c1Cc1ccccc1: N; 352.9
- [NH-]c1cccc(C(N)=O)c1Cc1ccccc1: N; 357.8

NC(=O)c1cccc(S)c1S

- NC(=O)c1cccc(S)c1[S-]: S; 319.1

NCc1c(CO)cccc1Cc1ccccc1

- NCc1c(C[O-])cccc1Cc1ccccc1: O; 364.8